Bond dissociation enthalpies (calculated, gas phase, 298.15 K, some bonds left out, from a machine-learned potential, ±1.8 kJ/mol)

NCC(=O)CCl:

bond	radicals formed	bond dissociation enthalpy (kJ/mol)
N-H	[NH]CC(=O)CCl + [H]	419
C-H	NCC(=O)[CH]Cl + [H]	375
C-N	[NH2] + [CH2]C(=O)CCl	332
C-C	NC[C]=O + [CH2]Cl	329
C-C	[CH2]N + O=[C]CCl	321
C-Cl	[CH2]C(=O)CN + [Cl]	315
C-H	N[CH]C(=O)CCl + [H]	309

NCC(=O)CF:

bond	radicals formed	bond dissociation enthalpy (kJ/mol)
C-F	[CH2]C(=O)CN + [F]	436
N-H	[NH]CC(=O)CF + [H]	421
C-H	NCC(=O)[CH]F + [H]	381
C-C	NC[C]=O + [CH2]F	346
C-N	[NH2] + [CH2]C(=O)CF	333
C-C	[CH2]N + O=[C]CF	329
C-H	N[CH]C(=O)CF + [H]	312

NCC(=O)Cc1ccc(Cl)cc1:

bond	radicals formed	bond dissociation enthalpy (kJ/mol)
C-H	NCC(=O)Cc1c[c]c(Cl)cc1 + [H]	479
C-H	NCC(=O)Cc1[c]cc(Cl)cc1 + [H]	475
N-H	[NH]CC(=O)Cc1ccc(Cl)cc1 + [H]	421
C-C	[CH2]C(=O)CN + Clc1cc[c]cc1	408
C-Cl	NCC(=O)Cc1cc[c]cc1 + [Cl]	406
C-H	NCC(=O)[CH]c1ccc(Cl)cc1 + [H]	348
C-N	[NH2] + [CH2]C(=O)Cc1ccc(Cl)cc1	338
C-C	[CH2]N + O=[C]Cc1ccc(Cl)cc1	326
C-H	N[CH]C(=O)Cc1ccc(Cl)cc1 + [H]	318
C-C	NC[C]=O + [CH2]c1ccc(Cl)cc1	296

NCC(=O)Oc1ccccc1:

bond	radicals formed	bond dissociation enthalpy (kJ/mol)
C-H	NCC(=O)Oc1[c]cccc1 + [H]	476
C-H	NCC(=O)Oc1cc[c]cc1 + [H]	474
C-H	NCC(=O)Oc1c[c]ccc1 + [H]	473
N-H	[NH]CC(=O)Oc1ccccc1 + [H]	422
C-N	[NH2] + [CH2]C(=O)Oc1ccccc1	345
C-H	N[CH]C(=O)Oc1ccccc1 + [H]	342
C-O	NC[C]=O + [O]c1ccccc1	317

NCCC(=O)CCl:

bond	radicals formed	bond dissociation enthalpy (kJ/mol)
N-H	[NH]CCC(=O)CCl + [H]	422
C-H	NC[CH]C(=O)CCl + [H]	389
C-H	N[CH]CC(=O)CCl + [H]	385
C-H	NCCC(=O)[CH]Cl + [H]	374
C-N	[NH2] + [CH2]CC(=O)CCl	364
C-C	[CH2]CN + O=[C]CCl	359
C-C	NCC[C]=O + [CH2]Cl	336
C-C	[CH2]N + [CH2]C(=O)CCl	325
C-Cl	[CH2]C(=O)CCN + [Cl]	319

NCCC(=O)CF:

bond	radicals formed	bond dissociation enthalpy (kJ/mol)
C-F	[CH2]C(=O)CCN + [F]	434
N-H	[NH]CCC(=O)CF + [H]	419
C-H	NC[CH]C(=O)CF + [H]	385
C-H	N[CH]CC(=O)CF + [H]	382
C-H	NCCC(=O)[CH]F + [H]	378
C-C	[CH2]CN + O=[C]CF	361
C-N	[NH2] + [CH2]CC(=O)CF	359
C-C	NCC[C]=O + [CH2]F	347
C-C	[CH2]N + [CH2]C(=O)CF	320

NCCC(=O)Oc1ccccc1:

bond	radicals formed	bond dissociation enthalpy (kJ/mol)
C-H	NCCC(=O)Oc1[c]cccc1 + [H]	478
C-H	NCCC(=O)Oc1cc[c]cc1 + [H]	474
C-H	NCCC(=O)Oc1c[c]ccc1 + [H]	472
N-H	[NH]CCC(=O)Oc1ccccc1 + [H]	423
C-O	NCCC([O])=O + [c]1ccccc1	423
C-H	NC[CH]C(=O)Oc1ccccc1 + [H]	399
C-H	N[CH]CC(=O)Oc1ccccc1 + [H]	386
C-N	[NH2] + [CH2]CC(=O)Oc1ccccc1	364
C-C	[CH2]N + [CH2]C(=O)Oc1ccccc1	336
C-O	NCC[C]=O + [O]c1ccccc1	322

NCCC(=O)S:

bond	radicals formed	bond dissociation enthalpy (kJ/mol)
N-H	[NH]CCC(=O)S + [H]	422
C-H	NC[CH]C(=O)S + [H]	393
C-H	N[CH]CC(=O)S + [H]	383
S-H	NCCC(=O)[S] + [H]	371
C-N	[NH2] + [CH2]CC(=O)S	364
C-C	[CH2]CN + O=[C]S	347
C-C	[CH2]N + [CH2]C(=O)S	330
C-S	NCC[C]=O + [SH]	313